**Computed enthalpies of isomers (isolated molecules, 298.15 K, ±1 kJ/mol)**

C13H23ClOS:

isomer,ΔH relative to the lowest isomer listed (kJ/mol)
C[C@H]1CC[C@H]2S[C@](Cl)(CCO)CCC[C@@H]2C1,13
C[C@H]1CC[C@H]2S[C@@](Cl)(CCO)CCC[C@H]2C1,12
C[C@H]1CC[C@H]2S[C@@](Cl)(CCO)CCC[C@@H]2C1,6
C[C@H]1CC[C@H]2S[C@](Cl)(CCO)CCC[C@H]2C1,0

C11H19NO2:

isomer,ΔH relative to the lowest isomer listed (kJ/mol)
CC(=O)N[C@H]1CCC(=O)[C@H](C(C)C)C1,3
CC(=O)N[C@H]1CCC(=O)[C@@H](C(C)C)C1,0

C9H8BrFN2OS:

isomer,ΔH relative to the lowest isomer listed (kJ/mol)
Fc1cccc(/N=C\[C@]2(Br)COCS2)n1,22
Fc1cccc(/N=C/[C@]2(Br)COCS2)n1,0

C9H17NO3:

isomer,ΔH relative to the lowest isomer listed (kJ/mol)
CO[C@H]1CC[C@@H](O)C[C@@H]1NC(C)=O,7
CO[C@H]1CC[C@@H](O)C[C@H]1NC(C)=O,2
CO[C@H]1CC[C@H](O)C[C@@H]1NC(C)=O,2
CO[C@H]1CC[C@H](O)C[C@H]1NC(C)=O,0

C12H11NO2:

isomer,ΔH relative to the lowest isomer listed (kJ/mol)
CC(=O)O[C@H]1C[C@H]1c1ccc(C#N)cc1,1
CC(=O)O[C@H]1C[C@@H]1c1ccc(C#N)cc1,0

C9H14N2OS:

isomer,ΔH relative to the lowest isomer listed (kJ/mol)
C#CN1CC[C@H]2O[C@H](CN)SC[C@@H]21,20
C#CN1CC[C@H]2O[C@H](CN)SC[C@H]21,9
C#CN1CC[C@H]2O[C@@H](CN)SC[C@@H]21,3
C#CN1CC[C@H]2O[C@@H](CN)SC[C@H]21,0